**Reaction thermochemistry, computed (isolated molecules, 298.15 K, from a machine-learned potential, ±0.8 kcal/mol)**

reaction: reaction enthalpy (kcal/mol)
COC(=O)CNc1cccc(C2CC2)c1 + O[N+](=O)[O-] = COC(=O)CNc1cc(C2CC2)cc([N+](=O)[O-])c1 + O: -32.2
COC(=O)CNc1cccc(C2CC2)c1 + ClCl = COC(=O)CNc1cccc(C2CC2)c1Cl + Cl: -29.8
COC(=O)CNc1cccc(CN)c1 + O = CO + NCc1cccc(NCC(=O)O)c1: 4.9
COC(=O)CNc1cccc(CN)c1 + ClCl = NCc1cccc(NCC(=O)OCCl)c1 + Cl: -27.1
COC(=O)CNc1cccc(CO)c1 + C = CNc1cccc(CO)c1 + COC(C)=O: 3.7
COC(=O)CNc1cccc(CO)c1 + ClCl = COC(=O)CNc1ccc(Cl)c(CO)c1 + Cl: -29.6
COC(=O)CNc1cccc(F)c1 + C = CNc1cccc(F)c1 + COC(C)=O: 3.5
COC(=O)CNc1cccc(F)c1 + ClCl = COC(=O)CNc1cccc(F)c1Cl + Cl: -27.5
COC(=O)CNc1cccc(N(C)C)c1 + ClCl = COC(=O)CNc1cc(Cl)cc(N(C)C)c1 + Cl: -30.5
COC(=O)CNc1cccc(N(C)C)c1 + C = CCNc1cccc(N(C)C)c1 + COC=O: 9.1
COC(=O)CNc1cccc(N)c1 + C = CCNc1cccc(N)c1 + COC=O: 9.0
COC(=O)CNc1cccc(N)c1 + ClCl = COC(=O)CNc1cccc(N)c1Cl + Cl: -31.3
COC(=O)CNc1cccc(NC(C)=O)c1 + ClCl = COC(=O)CNc1ccc(Cl)c(NC(C)=O)c1 + Cl: -30.4
COC(=O)CNc1cccc(NC(C)=O)c1 + ClCl = COC(=O)CNc1cccc(NC(=O)CCl)c1 + Cl: -26.6
COC(=O)CNc1cccc(OC(C)=O)c1 + O = CC(=O)O + COC(=O)CNc1cccc(O)c1: -2.2
COC(=O)CNc1cccc(OC(C)=O)c1 + ClCl = COC(=O)CNc1ccc(Cl)c(OC(C)=O)c1 + Cl: -28.0